Electron affinities of radicals (calculated, gas phase, 298.15 K, machine-learned potential, ±0.5 kcal/mol):

radical: anion; electron affinity (kcal/mol)
Cc1ccc(C([NH])=O)nc1: Cc1ccc(C([NH-])=O)nc1; 66.6